Bond strengths, calculated (isolated molecules, 298.15 K, some bonds left out, from a machine-learned potential, ±0.5 kcal/mol)

**N#Cc1ccc(C(O)Cc2ccncc2)cc1**

bond	radicals formed	bond dissociation enthalpy (kcal/mol)
C-C	N#Cc1ccc([CH]O)cc1 + [CH2]c1ccncc1	63.2
C-H	N#Cc1ccc([C](O)Cc2ccncc2)cc1 + [H] (hydrogen atom)	82.8
C-O	N#Cc1ccc([CH]Cc2ccncc2)cc1 + [OH] (hydroxyl radical)	84.3
C-H	N#Cc1ccc(C(O)[CH]c2ccncc2)cc1 + [H] (hydrogen atom)	91.3
C-C	N#Cc1cc[c]cc1 + O[CH]Cc1ccncc1	101.0
C-C	[CH2]C(O)c1ccc(C#N)cc1 + [c]1ccncc1	104.8
O-H	N#Cc1ccc(C([O])Cc2ccncc2)cc1 + [H] (hydrogen atom)	106.9
C-H	N#Cc1ccc(C(O)Cc2c[c]ncc2)cc1 + [H] (hydrogen atom)	107.4
C-H	N#Cc1ccc(C(O)Cc2[c]cncc2)cc1 + [H] (hydrogen atom)	113.0
C-H	N#Cc1c[c]c(C(O)Cc2ccncc2)cc1 + [H] (hydrogen atom)	113.5
C-H	N#Cc1[c]cc(C(O)Cc2ccncc2)cc1 + [H] (hydrogen atom)	114.7
C-C	[C]#N + OC(Cc1ccncc1)c1cc[c]cc1	133.8

**N#Cc1ccc(CC(O)Br)cc1**

bond	radicals formed	bond dissociation enthalpy (kcal/mol)
C-Br	N#Cc1ccc(C[CH]O)cc1 + [Br] (bromine atom)	69.4
C-C	[CH2]c1ccc(C#N)cc1 + O[CH]Br	75.8
C-H	N#Cc1ccc([CH]C(O)Br)cc1 + [H] (hydrogen atom)	87.8
C-H	N#Cc1ccc(C[C](O)Br)cc1 + [H] (hydrogen atom)	95.3
C-O	N#Cc1ccc(C[CH]Br)cc1 + [OH] (hydroxyl radical)	97.0
C-C	N#Cc1cc[c]cc1 + [CH2]C(O)Br	101.7
O-H	N#Cc1ccc(CC([O])Br)cc1 + [H] (hydrogen atom)	106.5
C-H	N#Cc1c[c]c(CC(O)Br)cc1 + [H] (hydrogen atom)	113.0
C-H	N#Cc1[c]cc(CC(O)Br)cc1 + [H] (hydrogen atom)	114.6
C-C	[C]#N + OC(Br)Cc1cc[c]cc1	133.4

**NC(=O)C(O)C[N+](=O)[O-]**

bond	radicals formed	bond dissociation enthalpy (kcal/mol)
C-N	[CH2]C(O)C(N)=O + O=[N+][O-]	63.1
C-C	NC(=O)[CH]O + [CH2][N+](=O)[O-]	77.8
C-C	N[C]=O + O=[N+]([O-])C[CH]O	84.2
C-H	NC(=O)[C](O)C[N+](=O)[O-] + [H] (hydrogen atom)	85.8
C-O	NC(=O)[CH]C[N+](=O)[O-] + [OH] (hydroxyl radical)	94.2
C-H	NC(=O)C(O)[CH][N+](=O)[O-] + [H] (hydrogen atom)	96.9
C-N	[NH2] (amino radical) + O=[C]C(O)C[N+](=O)[O-]	104.2
O-H	NC(=O)C([O])C[N+](=O)[O-] + [H] (hydrogen atom)	108.4
N-H	[NH]C(=O)C(O)C[N+](=O)[O-] + [H] (hydrogen atom)	116.7

**NC(=O)CC(N)O**

bond	radicals formed	bond dissociation enthalpy (kcal/mol)
C-C	[CH2]C(N)=O + N[CH]O	86.8
C-N	NC(=O)C[CH]O + [NH2] (amino radical)	88.2
C-C	N[C]=O + [CH2]C(N)O	91.3
C-H	N[C](O)CC(N)=O + [H] (hydrogen atom)	93.8
C-O	N[CH]CC(N)=O + [OH] (hydroxyl radical)	95.5
C-H	NC(=O)[CH]C(N)O + [H] (hydrogen atom)	97.0
C-N	[NH2] (amino radical) + NC(O)C[C]=O	100.9
N-H	[NH]C(O)CC(N)=O + [H] (hydrogen atom)	102.3
O-H	NC(=O)CC(N)[O] + [H] (hydrogen atom)	108.1
N-H	[NH]C(=O)CC(N)O + [H] (hydrogen atom)	113.5

**NC(=O)CC(O)F**

bond	radicals formed	bond dissociation enthalpy (kcal/mol)
C-C	[CH2]C(N)=O + O[CH]F	91.5
C-C	N[C]=O + [CH2]C(O)F	91.6
C-H	NC(=O)C[C](O)F + [H] (hydrogen atom)	98.3
C-H	NC(=O)[CH]C(O)F + [H] (hydrogen atom)	98.6
C-N	[NH2] (amino radical) + O=[C]CC(O)F	102.2
C-O	NC(=O)C[CH]F + [OH] (hydroxyl radical)	107.1
O-H	NC(=O)CC([O])F + [H] (hydrogen atom)	108.7
N-H	[NH]C(=O)CC(O)F + [H] (hydrogen atom)	115.7
C-F	NC(=O)C[CH]O + [F] (fluorine atom)	117.4

**NC(=O)CC(O)c1ccc(F)cc1**

bond	radicals formed	bond dissociation enthalpy (kcal/mol)
C-C	[CH2]C(N)=O + O[CH]c1ccc(F)cc1	75.3
C-H	NC(=O)C[C](O)c1ccc(F)cc1 + [H] (hydrogen atom)	83.3
C-O	NC(=O)C[CH]c1ccc(F)cc1 + [OH] (hydroxyl radical)	86.3
C-C	N[C]=O + [CH2]C(O)c1ccc(F)cc1	91.6
C-H	NC(=O)[CH]C(O)c1ccc(F)cc1 + [H] (hydrogen atom)	97.1
C-C	NC(=O)C[CH]O + Fc1cc[c]cc1	99.3
C-N	[NH2] (amino radical) + O=[C]CC(O)c1ccc(F)cc1	100.8
O-H	NC(=O)CC([O])c1ccc(F)cc1 + [H] (hydrogen atom)	109.0
C-H	NC(=O)CC(O)c1[c]cc(F)cc1 + [H] (hydrogen atom)	112.4
N-H	[NH]C(=O)CC(O)c1ccc(F)cc1 + [H] (hydrogen atom)	113.9
C-H	NC(=O)CC(O)c1c[c]c(F)cc1 + [H] (hydrogen atom)	115.1
C-F	NC(=O)CC(O)c1cc[c]cc1 + [F] (fluorine atom)	126.7

**NC(O)CBr**

bond	radicals formed	bond dissociation enthalpy (kcal/mol)
C-Br	[CH2]C(N)O + [Br] (bromine atom)	73.1
C-N	[NH2] (amino radical) + O[CH]CBr	85.8
C-C	N[CH]O + [CH2]Br	88.2
C-O	N[CH]CBr + [OH] (hydroxyl radical)	89.1
C-H	NC(O)[CH]Br + [H] (hydrogen atom)	101.5
N-H	[NH]C(O)CBr + [H] (hydrogen atom)	103.1
O-H	NC([O])CBr + [H] (hydrogen atom)	108.3

**NC(O)CCO**

bond	radicals formed	bond dissociation enthalpy (kcal/mol)
C-N	[NH2] (amino radical) + O[CH]CCO	88.1
C-C	N[CH]O + [CH2]CO	89.4
C-C	[CH2]C(N)O + [CH2]O	89.8
C-H	N[C](O)CCO + [H] (hydrogen atom)	93.3
C-H	NC(O)C[CH]O + [H] (hydrogen atom)	93.3
C-O	N[CH]CCO + [OH] (hydroxyl radical)	95.8
C-O	[CH2]CC(N)O + [OH] (hydroxyl radical)	96.7
C-H	NC(O)[CH]CO + [H] (hydrogen atom)	101.8
N-H	[NH]C(O)CCO + [H] (hydrogen atom)	103.1
O-H	NC([O])CCO + [H] (hydrogen atom)	106.0
O-H	NC(O)CC[O] + [H] (hydrogen atom)	106.5